## Calculated conformers (gas phase, atoms numbered as in the SMILES, hydrogens last, ±0.1 kcal/mol)

### C[Si](C)(C)[C@@H]1C[C@@H](/C(=N/c2ncccn2)[N+](=O)[O-])[C@@H](CO)N1

conformer: shape | ΔE (kcal/mol)
1: C1-Si2-C5-C6 -172°; C6-C7-C8-N9 25°; C8-N9-C10-N11 109°; C7-C8-N16-O17 0°; C7-C19-C20-O21 -68°; hydrogen bond O21-H···N15 2.03 Å | 0.00
2: C1-Si2-C5-C6 -52°; C6-C7-C8-N9 23°; C8-N9-C10-N11 108°; C7-C8-N16-O17 0°; C7-C19-C20-O21 -71°; hydrogen bond O21-H···N15 2.03 Å | 0.05
3: C1-Si2-C5-C6 68°; C6-C7-C8-N9 26°; C8-N9-C10-N11 124°; C7-C8-N16-O17 141°; C7-C19-C20-O21 174°; hydrogen bond O21-H···N22 2.21 Å | 1.80
4: C1-Si2-C5-C6 180°; C6-C7-C8-N9 135°; C8-N9-C10-N11 -60°; C7-C8-N16-O17 132°; C7-C19-C20-O21 165°; hydrogen bond O21-H···N22 2.11 Å | 3.42
5: C1-Si2-C5-C6 -58°; C6-C7-C8-N9 134°; C8-N9-C10-N11 -60°; C7-C8-N16-O17 132°; C7-C19-C20-O21 164°; hydrogen bond O21-H···N22 2.10 Å | 3.43

### C[Si](C)(C)[C@@H]1C[C@@H](/C(=N/c2ncccn2)[N+](=O)[O-])[C@H](CO)N1

1: C1-Si2-C5-C6 -67°; C6-C7-C8-N9 22°; C8-N9-C10-N11 124°; C7-C8-N16-O17 -40°; C7-C19-C20-O21 -60°; hydrogen bond O21-H···N22 2.25 Å | 0.00
2: C1-Si2-C5-C6 -62°; C6-C7-C8-N9 84°; C8-N9-C10-N11 62°; C7-C8-N16-O17 37°; C7-C19-C20-O21 -168°; hydrogen bond O21-H···N22 2.15 Å | 0.47
3: C1-Si2-C5-C6 178°; C6-C7-C8-N9 -144°; C8-N9-C10-N11 58°; C7-C8-N16-O17 -129°; C7-C19-C20-O21 -61°; hydrogen bond O21-H···N22 2.22 Å | 1.07
4: C1-Si2-C5-C6 172°; C6-C7-C8-N9 -108°; C8-N9-C10-N11 125°; C7-C8-N16-O17 126°; C7-C19-C20-O21 -61°; hydrogen bond O21-H···N22 2.23 Å | 1.44
5: C1-Si2-C5-C6 -170°; C6-C7-C8-N9 4°; C8-N9-C10-N11 -126°; C7-C8-N16-O17 52°; C7-C19-C20-O21 180° | 2.65

### C[Si](C)(C)[C@@H]1C[C@H](/C(=N/c2ncccn2)[N+](=O)[O-])[C@@H](CO)N1

1: C1-Si2-C5-C6 69°; C6-C7-C8-N9 -29°; C8-N9-C10-N11 64°; C7-C8-N16-O17 34°; C7-C19-C20-O21 169°; hydrogen bond O21-H···N22 2.21 Å | 0.00
2: C1-Si2-C5-C6 -49°; C6-C7-C8-N9 -3°; C8-N9-C10-N11 122°; C7-C8-N16-O17 134°; C7-C19-C20-O21 173°; hydrogen bond O21-H···N22 2.25 Å | 0.65
3: C1-Si2-C5-C6 -170°; C6-C7-C8-N9 99°; C8-N9-C10-N11 -124°; C7-C8-N16-O17 -135°; C7-C19-C20-O21 173°; hydrogen bond O21-H···N22 2.22 Å | 0.87
4: C1-Si2-C5-C6 -170°; C6-C7-C8-N9 -115°; C8-N9-C10-N11 61°; C7-C8-N16-O17 -131°; C7-C19-C20-O21 174°; hydrogen bond O21-H···N22 2.24 Å | 1.06

### C[Si](C)(C)[C@@H]1C[C@H](/C(=N/c2ncccn2)[N+](=O)[O-])[C@H](CO)N1

1: C1-Si2-C5-C6 -49°; C6-C7-C8-N9 -37°; C8-N9-C10-N11 127°; C7-C8-N16-O17 123°; C7-C19-C20-O21 -71°; hydrogen bond O21-H···N9 2.15 Å; hydrogen bond N22-H···O21 2.20 Å | 0.00
2: C1-Si2-C5-C6 -51°; C6-C7-C8-N9 146°; C8-N9-C10-N11 128°; C7-C8-N16-O17 127°; C7-C19-C20-O21 174°; hydrogen bond N22-H···O18 2.29 Å | 0.86
3: C1-Si2-C5-C6 172°; C6-C7-C8-N9 6°; C8-N9-C10-N11 117°; C7-C8-N16-O17 150°; C7-C19-C20-O21 -57°; hydrogen bond O21-H···N22 2.27 Å | 1.06

### C[Si](C)(C)[C@@H]1C[C@@H](C(=O)O)CCC[C@@H]2CCCC[C@H]21

1: C1-Si2-C5-C6 88°; C6-C7-C8-O9 25°; C7-C8-O10-H33 -177°; C13 on C14 equatorial; C5 on C19 equatorial | 0.00
2: C1-Si2-C5-C6 -40°; C6-C7-C8-O9 -90°; C7-C8-O10-H33 -179°; C13 on C14 equatorial; C5 on C19 equatorial | 0.58
3: C1-Si2-C5-C6 170°; C6-C7-C8-O9 104°; C7-C8-O10-H33 177°; C13 on C14 equatorial; C5 on C19 equatorial | 0.61
4: C1-Si2-C5-C6 -144°; C6-C7-C8-O9 107°; C7-C8-O10-H33 178° | 2.20

### C[Si](C)(C)[C@@H]1C[C@H](C(=O)O)CCC[C@@H]2CCCC[C@@H]21

1: C1-Si2-C5-C6 49°; C6-C7-C8-O9 145°; C7-C8-O10-H33 -178°; C13 on C14 axial; C5 on C19 equatorial | 0.00
2: C1-Si2-C5-C6 51°; C6-C7-C8-O9 -25°; C7-C8-O10-H33 177° | 4.22
3: C1-Si2-C5-C6 -70°; C6-C7-C8-O9 -164°; C7-C8-O10-H33 -3°; C13 on C14 axial; C5 on C19 equatorial | 4.68
4: C1-Si2-C5-C6 -67°; C6-C7-C8-O9 128°; C7-C8-O10-H33 1°; C13 on C14 axial; C5 on C19 equatorial | 5.10